Geometry and vibrations (computed, gas phase, Å, at the energy minimum)

C[S@](=O)[C@@H](O)/C=C\C1CCC1, C8H14O2S

25
C[S@](=O)[C@@H](O)/C=C\C1CCC1 C8H14O2S
C -2.0457 0.0097 -1.7238
C -0.4366 1.0318 1.5192
H -0.9220 -1.2966 -3.0695
C -0.7943 1.1715 0.2376
H 0.0339 1.5204 -2.3241
H 0.1466 -0.9916 3.8844
H -1.1465 2.1503 -0.0750
H -0.5114 1.8779 2.1911
O -0.4356 -0.3645 3.4277
C 0.0109 0.4465 -2.1370
H -0.4975 -0.8382 -0.4576
H 2.0359 -1.5704 0.6047
H -2.5535 0.9712 -1.8045
H 2.0344 0.1426 0.0545
C -0.7819 0.1436 -0.8354
S 1.9278 -0.0445 2.4247
H -1.4040 0.1993 -3.8891
H -2.7700 -0.7553 -1.4548
C 0.0998 -0.1992 2.1499
H 1.0198 0.0472 -2.2223
C -1.1209 -0.2348 -2.9338
H -0.0253 -1.0967 1.5372
O 2.2056 -1.1781 3.3533
H 3.5084 -0.5742 0.7595
C 2.4221 -0.5681 0.7831

Harmonic vibrations (cm^-1): 48, 50, 56, 112, 128, 181, 209, 230, 261, 297, 340, 348, 418, 444, 493, 555, 596, 649, 702, 715, 785, 793, 818, 912, 940, 946, 952, 963, 978, 1009, 1033, 1042, 1076, 1104, 1137, 1165, 1207, 1217, 1243, 1256, 1259, 1273, 1284, 1284, 1317, 1328, 1348, 1408, 1454, 1469, 1474, 1482, 1492, 1517, 1706, 3029, 3042, 3055, 3059, 3071, 3078, 3114, 3123, 3132, 3137, 3147, 3160, 3177, 3679
Zero-point energy: 132.2 kcal/mol
Entropy at 298.15 K (vibrations below 60 cm^-1 counted as 60): 461.8 J/(mol K)
Rotational constants (GHz): 1.872, 0.486, 0.425

C[S@](=O)[C@H](O)/C=C\CC#N, C6H9NO2S

19
C[S@](=O)[C@H](O)/C=C\CC#N C6H9NO2S
H 2.4964 -1.0477 -0.4762
H 0.2885 0.4509 -2.0101
N -0.5409 -2.5777 -2.0079
H 0.6408 2.2380 1.1962
H 1.9839 0.2464 1.3841
H -1.6492 -0.6601 0.1959
C 1.6505 -0.3768 -0.5600
H -0.5699 -1.5215 1.3411
O -2.1156 1.6592 1.7114
C -1.3993 -0.8250 1.2414
H -1.3401 2.0013 -0.0609
C 0.1104 -1.6226 -1.9791
H -2.2668 -1.1911 1.7841
C 0.2473 1.3326 0.7192
O -0.5014 1.6405 -0.4083
C 0.9325 -0.4129 -1.8847
C 1.3494 0.3596 0.5118
H 1.6563 -0.4327 -2.6991
S -0.9729 0.7394 2.0011

Harmonic vibrations (cm^-1): 18, 46, 82, 137, 206, 212, 236, 259, 299, 332, 356, 365, 422, 506, 544, 634, 662, 707, 740, 786, 892, 936, 951, 957, 981, 1007, 1030, 1069, 1173, 1226, 1259, 1300, 1329, 1330, 1356, 1421, 1452, 1466, 1469, 1478, 1720, 2294, 3002, 3054, 3075, 3149, 3158, 3163, 3165, 3176, 3554
Zero-point energy: 91.7 kcal/mol
Entropy at 298.15 K (vibrations below 60 cm^-1 counted as 60): 436.0 J/(mol K)
Rotational constants (GHz): 1.895, 0.750, 0.658

C[S@](=O)[C@@H](O)/C=C\CC#N, C6H9NO2S

19
C[S@](=O)[C@@H](O)/C=C\CC#N C6H9NO2S
H -0.4089 0.6659 0.6678
C 2.1957 1.1577 0.8392
H 3.2755 1.2391 0.7446
C -1.7478 -1.7095 0.6982
H 1.7420 2.1443 0.9044
C -1.6594 -1.2905 -0.7541
H -2.3916 -1.0293 1.2595
O -0.3663 2.0536 -0.8178
H 1.9359 0.5282 1.6885
C -1.0002 -0.2272 -1.2158
H -2.1929 -2.6995 0.7742
H -2.1993 -1.9134 -1.4533
H 0.3494 2.2063 -1.4715
N 0.5894 -1.7384 1.8809
H -1.0156 -0.0178 -2.2785
C -0.2048 0.7386 -0.3988
S 1.6149 0.3539 -0.6539
O 1.9311 1.2876 -1.7814
C -0.4469 -1.7496 1.3678

Harmonic vibrations (cm^-1): 46, 58, 88, 128, 147, 193, 231, 266, 310, 322, 350, 420, 437, 474, 538, 630, 648, 683, 705, 780, 893, 944, 956, 968, 984, 993, 1064, 1099, 1143, 1159, 1238, 1249, 1329, 1338, 1348, 1430, 1465, 1466, 1471, 1473, 1702, 2295, 3046, 3053, 3102, 3114, 3158, 3160, 3172, 3195, 3467
Zero-point energy: 91.4 kcal/mol
Entropy at 298.15 K (vibrations below 60 cm^-1 counted as 60): 438.5 J/(mol K)
Rotational constants (GHz): 1.701, 0.903, 0.699

C[S@](=O)[C@H](O)/C=C/Cc1ccccc1, C11H14O2S

28
C[S@](=O)[C@H](O)/C=C/Cc1ccccc1 C11H14O2S
H 0.8762 -0.5439 0.0510
C 0.1927 0.8566 -1.3653
H 0.2665 1.8265 1.7470
H 3.2164 0.2563 -0.3771
H -1.9138 1.0439 -1.5022
C 1.0853 0.3613 -0.5088
C -2.3892 -1.8272 1.2836
C -1.1623 0.2622 -1.6403
H 1.0572 3.1348 0.8054
C 2.4074 0.9866 -0.2564
H 3.3359 2.6097 -0.5512
H -2.2525 -3.9576 1.5195
H -1.1535 -4.2987 -0.6725
H -0.6737 -2.3648 -2.1304
C 1.1317 2.4813 1.6719
O 2.6277 2.1274 -1.0154
H 1.2528 3.0605 2.5835
C -1.5001 -0.9212 -0.7789
S 2.6180 1.4910 1.5234
H -2.8741 -1.6712 2.2370
C -1.1559 -2.2132 -1.1730
C -1.4240 -3.3027 -0.3510
H -1.2119 -0.0177 -2.6958
H 0.4509 1.7516 -1.9186
C -2.0408 -3.1120 0.8807
C -2.1188 -0.7417 0.4579
H -2.3945 0.2574 0.7725
O 3.7466 2.4650 1.4035

Harmonic vibrations (cm^-1): 23, 32, 51, 67, 100, 183, 194, 205, 221, 251, 272, 328, 336, 339, 411, 417, 500, 510, 601, 616, 629, 650, 704, 712, 718, 774, 808, 824, 861, 928, 942, 953, 961, 970, 988, 1006, 1009, 1018, 1033, 1051, 1070, 1100, 1172, 1180, 1198, 1204, 1233, 1237, 1274, 1327, 1333, 1334, 1350, 1362, 1371, 1447, 1453, 1465, 1482, 1488, 1534, 1633, 1655, 1719, 2999, 3027, 3049, 3062, 3157, 3159, 3163, 3166, 3171, 3173, 3186, 3196, 3208, 3596
Zero-point energy: 143.1 kcal/mol
Entropy at 298.15 K (vibrations below 60 cm^-1 counted as 60): 498.7 J/(mol K)
Rotational constants (GHz): 1.204, 0.296, 0.274